Geometry (computed, isolated molecules, Å, at the energy minimum)

24
C7H11F3OS2
H 0.499 2.114 1.814
H 1.306 0.751 -0.918
H 0.434 -1.635 -3.595
H -1.590 -0.806 0.668
S -0.728 1.819 -0.250
C -0.233 1.398 1.447
F -2.480 2.133 4.006
C -0.188 -0.821 -1.004
O -1.450 1.541 2.207
H 1.774 -1.667 -0.835
H -1.088 -0.980 -1.606
C -0.565 -1.103 0.454
C 0.900 -1.780 -1.484
F -0.406 1.571 4.182
F -0.931 3.432 3.260
H -0.468 -2.163 0.684
H 0.144 0.948 -2.225
C 0.257 0.631 -1.189
H 1.769 -0.600 -3.093
C 1.303 -1.572 -2.938
H 2.016 -2.331 -3.255
C -1.312 2.156 3.395
H 0.540 -2.802 -1.350
S 0.500 -0.232 1.626

Structure: CC[C@H]1CS[C@H](OC(F)(F)F)SC1

20
C5H9F2NO3
C -0.971 0.289 -1.767
H 1.335 -1.100 -1.276
C 1.623 -0.889 0.812
O 0.719 1.428 -0.675
H 1.492 1.289 -0.099
O -0.874 0.360 0.647
H 0.027 -1.823 -0.323
H -1.121 2.419 0.560
H -1.436 1.255 -1.952
H 0.896 -2.641 1.596
H 2.155 -1.872 2.500
O 2.364 0.071 0.977
C 0.713 -0.982 -0.391
F -1.936 -0.653 -1.638
C -1.688 1.517 0.782
C -0.087 0.310 -0.518
F -0.230 -0.041 -2.851
N 1.601 -1.934 1.665
H -2.566 1.459 0.136
H -2.015 1.540 1.816

Structure: CO[C@@](O)(CC(N)=O)C(F)F